Calculated electron affinities of radicals (gas phase, 298.15 K, from a machine-learned potential, ±0.6 kcal/mol)

| radical | anion | electron affinity (kcal/mol) |
| --- | --- | --- |
| CC(=O)CCNC(=O)[CH]N | CC(=O)CCNC(=O)[CH-]N | 22.8 |
| CN(C)CNC(=O)[CH]S | CN(C)CNC(=O)[CH-]S | 42.6 |
| [NH]c1cncc(O)c1 | [NH-]c1cncc(O)c1 | 45.2 |
| C=CC(CC(C)=O)OCC=C[CH]C(=O)O | C=CC(CC(C)=O)OCC=C[CH-]C(=O)O | 45.3 |
| O=S(=O)(NC1Cc2nc(O)ccc2C[N]1)c1ccccc1 | O=S(=O)(NC1Cc2nc(O)ccc2C[N-]1)c1ccccc1 | 48.2 |
| N#C[CH]CC(=O)Cc1ccc(F)cc1 | N#C[CH-]CC(=O)Cc1ccc(F)cc1 | 49.6 |
| CC1[CH]C(=O)N(C=O)C1 | CC1[CH-]C(=O)N(C=O)C1 | 51.9 |
| Nc1cncc([O])c1 | Nc1cncc([O-])c1 | 56.2 |
| CC(=O)[CH]CNC(=O)CN | CC(=O)[CH-]CNC(=O)CN | 56.7 |
| [CH2]C(=O)CCNC(=O)CN | [CH2-]C(=O)CCNC(=O)CN | 57.8 |
| N#CCCC(=O)[CH]c1ccc(F)cc1 | N#CCCC(=O)[CH-]c1ccc(F)cc1 | 59.8 |
| N#CC[CH]C(=O)Cc1ccc(F)cc1 | N#CC[CH-]C(=O)Cc1ccc(F)cc1 | 61.2 |
| CN(C)CNC(=O)C[S] | CN(C)CNC(=O)C[S-] | 62.5 |
| NC(=O)C(C[N]c1ccc(CCO)cc1)S(=O)(=O)c1nnsn1 | NC(=O)C(C[N-]c1ccc(CCO)cc1)S(=O)(=O)c1nnsn1 | 62.9 |
| O=C(F)[CH][SiH3] | O=C(F)[CH-][SiH3] | 64.5 |
| C=CC([CH]C(C)=O)OCC=CCC(=O)O | C=CC([CH-]C(C)=O)OCC=CCC(=O)O | 64.7 |
| [O]c1ccc2c(n1)CC(NS(=O)(=O)c1ccccc1)NC2 | O=S(=O)(NC1Cc2nc([O-])ccc2CN1)c1ccccc1 | 68.8 |
| CC(=O)CC[N]C(=O)CN | CC(=O)CC[N-]C(=O)CN | 71.3 |
| CN(C)C[N]C(=O)CS | CN(C)C[N-]C(=O)CS | 72.0 |
| NC(=O)C(CNc1ccc(CC[O])cc1)S(=O)(=O)c1nnsn1 | NC(=O)C(CNc1ccc(CC[O-])cc1)S(=O)(=O)c1nnsn1 | 76.0 |
| O=S(=O)([N]C1Cc2nc(O)ccc2CN1)c1ccccc1 | O=S(=O)([N-]C1Cc2nc(O)ccc2CN1)c1ccccc1 | 82.0 |
| NC(=O)[C](CNc1ccc(CCO)cc1)S(=O)(=O)c1nnsn1 | NC(=O)[C-](CNc1ccc(CCO)cc1)S(=O)(=O)c1nnsn1 | 83.9 |
| [NH]C(=O)C(CNc1ccc(CCO)cc1)S(=O)(=O)c1nnsn1 | [NH-]C(=O)C(CNc1ccc(CCO)cc1)S(=O)(=O)c1nnsn1 | 88.6 |
| C=CC(CC(C)=O)OCC=CCC([O])=O | C=CC(CC(C)=O)OCC=CCC(=O)[O-] | 89.6 |